# Proton affinities (computed, gas phase, 298.15 K, ±1.9 kJ/mol)

## O=CCC(=O)CC=O

ion formed: atom, proton affinity (kJ/mol)
O=CCC(=[OH+])CC=O: O, 832

## O=CCC(=O)CCO

O=CCC(=[OH+])CCO: O, 856
O=CCC(=O)CC[OH2+]: O, 844

## O=CCC(=O)CS

O=CCC(=[OH+])CS: O, 842
O=CCC(=O)C[SH2+]: S, 804

## O=NOCC(=O)CF

O=NOCC(=[OH+])CF: O, 795